Calculated geometry of Cc1cncc(N[C@@H]2COC[C@]34CCCC[C@@H]3[C@@H]24)c1, C16H22N2O (isolated molecules, Å, at the energy minimum)

41
Cc1cncc(N[C@@H]2COC[C@]34CCCC[C@@H]3[C@@H]24)c1
H -0.70 3.04 -1.60
C -3.30 1.70 0.42
H 5.66 -0.27 1.56
C 3.69 1.61 1.71
H -1.94 1.98 -2.28
O -2.46 -2.22 -0.76
H -3.07 3.53 -0.69
N 1.26 -2.10 -0.52
H -0.76 -2.83 -1.78
C -2.60 0.37 0.86
C 2.39 -1.55 0.08
H -3.34 -0.35 1.20
C 2.42 -0.27 0.61
C -1.93 -0.01 -0.45
C 3.61 0.22 1.15
H 1.54 0.36 0.59
H -3.80 2.17 1.27
C -0.05 -1.59 -0.19
H 3.59 -3.31 -0.28
C -2.41 2.77 -0.27
H -0.18 -1.46 0.89
C -0.51 -0.37 -0.93
H -0.55 1.35 0.33
H -2.58 -0.86 -2.36
H -1.07 -3.53 -0.17
H -1.90 0.55 1.68
H -4.09 1.41 -0.28
H -3.85 -0.82 -1.11
N 4.71 -1.85 0.64
H 2.83 1.83 2.34
H 4.59 1.75 2.30
H -0.56 -0.60 -1.99
C 4.72 -0.61 1.14
H 3.71 2.35 0.90
H 1.30 -3.11 -0.57
C 3.58 -2.30 0.13
C -2.78 -0.91 -1.29
H -1.81 3.27 0.49
C -1.09 -2.61 -0.76
C -1.42 2.26 -1.37
C -0.88 1.05 -0.66

Rotational constants (GHz): 0.641, 0.231, 0.183